Enthalpies of homolysis (computed, gas phase, 298.15 K, some bonds left out, ±0.4 kcal/mol)

O=CC=CC(O)O:

bond,radicals formed,enthalpy of homolysis (kcal/mol)
C-H,O=CC=[C]C(O)O + [H],110.8
C-H,O=C[C]=CC(O)O + [H],109.7
O-H,[O]C(O)C=CC=O + [H],107.1
C-C,[CH]=CC=O + O[CH]O,101.7
C-C,[CH]=O + [CH]=CC(O)O,97.3
C-H,O=[C]C=CC(O)O + [H],90.6
C-O,O=CC=C[CH]O + [OH],70.8

O=CC=CC(O)[SiH3]:

bond,radicals formed,enthalpy of homolysis (kcal/mol)
C-H,O=C[C]=CC(O)[SiH3] + [H],110.8
C-H,O=CC=[C]C(O)[SiH3] + [H],107.3
C-C,[CH]=O + [CH]=CC(O)[SiH3],98.7
O-H,[O]C([SiH3])C=CC=O + [H],96.7
C-C,[CH]=CC=O + O[CH][SiH3],94.4
Si-H,O=CC=CC(O)[SiH2] + [H],92.2
C-H,O=[C]C=CC(O)[SiH3] + [H],90.3
C-O,O=CC=C[CH][SiH3] + [OH],74.6
C-H,O=CC=C[C](O)[SiH3] + [H],67.2
C-Si,O=CC=C[CH]O + [SiH3],51.3

OC(C=CCF)CCl:

bond,radicals formed,enthalpy of homolysis (kcal/mol)
C-H,OC(C=[C]CF)CCl + [H],111.4
C-H,OC([C]=CCF)CCl + [H],111.3
O-H,[O]C(C=CCF)CCl + [H],109.3
C-C,[CH]=CC(O)CCl + [CH2]F,103.3
C-H,OC([CH]Cl)C=CCF + [H],99.7
C-F,[CH2]C=CC(O)CCl + [F],97.8
C-C,O[CH]CCl + [CH]=CCF,97.6
C-Cl,[CH2]C(O)C=CCF + [Cl],86.9
C-H,OC(C=C[CH]F)CCl + [H],84.5
C-O,[OH] + FCC=C[CH]CCl,83.5
C-H,O[C](C=CCF)CCl + [H],81.6
C-C,O[CH]C=CCF + [CH2]Cl,72.1

OC([SiH3])C=CBr:

bond,radicals formed,enthalpy of homolysis (kcal/mol)
C-H,OC([SiH3])C=[C]Br + [H],108.8
C-H,OC([SiH3])[C]=CBr + [H],106.8
O-H,[O]C([SiH3])C=CBr + [H],95.8
Si-H,OC([SiH2])C=CBr + [H],92.1
C-C,O[CH][SiH3] + [CH]=CBr,91.5
C-Br,[CH]=CC(O)[SiH3] + [Br],81.0
C-H,O[C]([SiH3])C=CBr + [H],77.0
C-O,[OH] + [SiH3][CH]C=CBr,74.5
C-Si,O[CH]C=CBr + [SiH3],62.8